**Isomers of C11H18N4O6S2 (calculated, gas phase, 298.15 K, from a machine-learned potential, ±4 kJ/mol)**

isomer	ΔH relative to the lowest isomer listed (kJ/mol)
NS(=O)(=O)[C@H]1CN[C@H](C(=O)[C@H]2CCN(C(=O)NC(=O)O)C2)SC1	0
COC(C)(C)[C@H]1OCc2cnc(S(N)(=O)=O)nc2[C@@H]1S(N)(=O)=O	224
CC(=O)NCS(=O)(=O)[C@](c1nnc[nH]1)([C@H]1CCOC1)S(C)(=O)=O	243